Calculated electron affinities of radicals (isolated molecules, 298.15 K, machine-learned potential, ±0.4 kcal/mol)

radical: anion | electron affinity (kcal/mol)
[NH]C=CC[N+](=O)[O-]: [NH-]C=CC[N+](=O)[O-] | 45.8
[NH]CC=CC(F)(F)F: [NH-]CC=CC(F)(F)F | 30.8
[NH]C(=O)C=CCN: [NH-]C(=O)C=CCN | 69.5